**Effects of one substituent, calculated (isolated molecules, 298.15 K, machine-learned potential, ±2 kJ/mol)**

Bond dissociation enthalpy:

substituent: molecule; product; bond dissociation enthalpy (kJ/mol)
amino: Nc1ccc2cccc(O)c2c1; Nc1ccc2cc[c]c(O)c2c1 + [H]; 474
methoxy: COc1ccc2cccc(O)c2c1; COc1ccc2cc[c]c(O)c2c1 + [H]; 475
tert-butyl: CC(C)(C)c1ccc2cccc(O)c2c1; CC(C)(C)c1ccc2cc[c]c(O)c2c1 + [H]; 475
methylthio: CSc1ccc2cccc(O)c2c1; CSc1ccc2cc[c]c(O)c2c1 + [H]; 475
isopropyl: CC(C)c1ccc2cccc(O)c2c1; CC(C)c1ccc2cc[c]c(O)c2c1 + [H]; 475
benzyl: Oc1cccc2ccc(Cc3ccccc3)cc12; Oc1[c]ccc2ccc(Cc3ccccc3)cc12 + [H]; 475
methyl: Cc1ccc2cccc(O)c2c1; Cc1ccc2cc[c]c(O)c2c1 + [H]; 475
acetamido: CC(=O)Nc1ccc2cccc(O)c2c1; CC(=O)Nc1ccc2cc[c]c(O)c2c1 + [H]; 475
H: Oc1cccc2ccccc12; Oc1[c]ccc2ccccc12 + [H]; 475
vinyl: C=Cc1ccc2cccc(O)c2c1; C=Cc1ccc2cc[c]c(O)c2c1 + [H]; 475
hydroxymethyl: OCc1ccc2cccc(O)c2c1; OCc1ccc2cc[c]c(O)c2c1 + [H]; 475
acetoxy: CC(=O)Oc1ccc2cccc(O)c2c1; CC(=O)Oc1ccc2cc[c]c(O)c2c1 + [H]; 475
chloro: Oc1cccc2ccc(Cl)cc12; Oc1[c]ccc2ccc(Cl)cc12 + [H]; 476
ethynyl: C#Cc1ccc2cccc(O)c2c1; C#Cc1ccc2cc[c]c(O)c2c1 + [H]; 476
bromo: Oc1cccc2ccc(Br)cc12; Oc1[c]ccc2ccc(Br)cc12 + [H]; 476
methoxycarbonyl: COC(=O)c1ccc2cccc(O)c2c1; COC(=O)c1ccc2cc[c]c(O)c2c1 + [H]; 476
carbamoyl: NC(=O)c1ccc2cccc(O)c2c1; NC(=O)c1ccc2cc[c]c(O)c2c1 + [H]; 476
formyl: O=Cc1ccc2cccc(O)c2c1; O=Cc1ccc2cc[c]c(O)c2c1 + [H]; 476
cyano: N#Cc1ccc2cccc(O)c2c1; N#Cc1ccc2cc[c]c(O)c2c1 + [H]; 477
nitro: O=[N+]([O-])c1ccc2cccc(O)c2c1; O=[N+]([O-])c1ccc2cc[c]c(O)c2c1 + [H]; 477

Deprotonation enthalpy:

substituent: molecule; product; deprotonation enthalpy (kJ/mol)
2-hydroxyethyl: N#CC(N)(CCO)CC1CC1; N#CC([NH-])(CCO)CC1CC1; 1517
chloromethyl: N#CC(N)(CCl)CC1CC1; N#CC([NH-])(CCl)CC1CC1; 1533
4-pyridyl: N#CC(N)(CC1CC1)c1ccncc1; N#CC([NH-])(CC1CC1)c1ccncc1; 1536
4-aminophenyl: N#CC(N)(CC1CC1)c1ccc(N)cc1; N#CC([NH-])(CC1CC1)c1ccc(N)cc1; 1566
isopropyl: CC(C)C(N)(C#N)CC1CC1; CC(C)C([NH-])(C#N)CC1CC1; 1575
H: N#CC(N)CC1CC1; N#CC([NH-])CC1CC1; 1580